## Calculated tautomers (isolated molecules, 298.15 K, from a machine-learned potential, ±0.4 kcal/mol)

tautomer A: tautomer B; ΔH (A to B) (kcal/mol); ΔG (A to B) (kcal/mol)
- O=CCC(O)CC=O: OC=CC(O)C=CO; 16.9; 16.9
- O=CCC(O)CC=O: O=CCC(O)C=CO; 6.2; 6.7
- COC(=O)CC(F)CO: COC(O)=CC(F)CO; 25.9; 26.0
- C=CC=NCC(=O)O: CC=CN=CC(=O)O; -2.4; -2.4
- C=CC=NCC(=O)O: C=CC=NC=C(O)O; 14.3; 14.5
- CC(C)COCC=O: CC(C)COC=CO; 4.7; 5.6
- C#CC=CO: C#CCC=O; -1.2; -1.9
- NC(=O)CC(N)CBr: NC(O)=CC(N)CBr; 19.0; 19.1
- NC(=O)CC(N)CBr: N=C(O)CC(N)CBr; 12.9; 12.6